**Bond dissociation enthalpies, computed (gas phase, 298.15 K, some bonds left out, from a machine-learned potential, ±2 kJ/mol)**

COC1CC1Br:

bond: radicals formed | bond dissociation enthalpy (kJ/mol)
C-O: [CH3] + [O]C1CC1Br | 304
C-Br: COC1[CH]C1 + [Br] | 325
C-O: C[O] + BrC1[CH]C1 | 390
C-H: [CH2]OC1CC1Br + [H] | 407
C-H: CO[C]1CC1Br + [H] | 428
C-H: COC1C[C]1Br + [H] | 444
C-H: COC1[CH]C1Br + [H] | 454

CC(=O)CNC(=O)c1cccc(C(C)=O)c1:

C-C: C[C]=O + [CH2]NC(=O)c1cccc(C(C)=O)c1 | 327
C-H: CC(=O)[CH]NC(=O)c1cccc(C(C)=O)c1 + [H] | 341
C-C: CC(=O)CNC(=O)c1cccc([C]=O)c1 + [CH3] | 358
C-C: [CH3] + CC(=O)c1cccc(C(=O)NC[C]=O)c1 | 366
C-N: [CH2]C(C)=O + CC(=O)c1cccc(C([NH])=O)c1 | 380
C-H: [CH2]C(=O)CNC(=O)c1cccc(C(C)=O)c1 + [H] | 403
C-H: [CH2]C(=O)c1cccc(C(=O)NCC(C)=O)c1 + [H] | 404
C-C: CC(=O)CNC(=O)c1c[c]ccc1 + C[C]=O | 411
C-N: CC(=O)C[NH] + CC(=O)c1cccc([C]=O)c1 | 411
C-C: CC(=O)CN[C]=O + CC(=O)c1c[c]ccc1 | 428
N-H: CC(=O)C[N]C(=O)c1cccc(C(C)=O)c1 + [H] | 454
C-H: CC(=O)CNC(=O)c1[c]c(C(C)=O)ccc1 + [H] | 463
C-H: CC(=O)CNC(=O)c1[c]ccc(C(C)=O)c1 + [H] | 466
C-H: CC(=O)CNC(=O)c1cc[c]c(C(C)=O)c1 + [H] | 470
C-H: CC(=O)CNC(=O)c1c[c]cc(C(C)=O)c1 + [H] | 473

C=CCC=Cc1cccc(F)c1:

C-H: C=C[CH]C=Cc1cccc(F)c1 + [H] | 311
C-C: [CH]=C + [CH2]C=Cc1cccc(F)c1 | 340
C-C: [CH2]C=C + [CH]=Cc1cccc(F)c1 | 362
C-H: C=CCC=[C]c1cccc(F)c1 + [H] | 436
C-H: C=[C]CC=Cc1cccc(F)c1 + [H] | 452
C-H: C=CC[C]=Cc1cccc(F)c1 + [H] | 453
C-H: [CH]=CCC=Cc1cccc(F)c1 + [H] | 465
C-H: C=CCC=Cc1c[c]cc(F)c1 + [H] | 473
C-H: C=CCC=Cc1[c]ccc(F)c1 + [H] | 476
C-H: C=CCC=Cc1[c]c(F)ccc1 + [H] | 480
C-H: C=CCC=Cc1cc[c]c(F)c1 + [H] | 483
C-C: [CH]=CCC=C + Fc1c[c]ccc1 | 490
C-F: C=CCC=Cc1c[c]ccc1 + [F] | 529

CP(C)CSSCC(C)(C)C:

C-S: [CH2]P(C)C + CC(C)(C)CS[S] | 227
C-S: CP(C)CS[S] + [CH2]C(C)(C)C | 247
S-S: CP(C)C[S] + CC(C)(C)C[S] | 266
C-P: C[P]C + [CH2]SSCC(C)(C)C | 283
C-P: [CH3] + C[P]CSSCC(C)(C)C | 310
C-C: [CH2]SSCP(C)C + C[C](C)C | 340
C-C: C[C](C)CSSCP(C)C + [CH3] | 352
C-H: CP(C)[CH]SSCC(C)(C)C + [H] | 375
C-H: CP(C)CSS[CH]C(C)(C)C + [H] | 394
C-H: [CH2]P(C)CSSCC(C)(C)C + [H] | 408
C-H: [CH2]C(C)(C)CSSCP(C)C + [H] | 426

ON=Cc1ccc(Cc2ccnc(NO)c2)cc1:

N-O: [NH]c1cc(Cc2ccc(C=NO)cc2)ccn1 + [OH] | 224
N-O: [OH] + [N]=Cc1ccc(Cc2ccnc(NO)c2)cc1 | 263
O-H: [O]Nc1cc(Cc2ccc(C=NO)cc2)ccn1 + [H] | 300
N-H: O[N]c1cc(Cc2ccc(C=NO)cc2)ccn1 + [H] | 315
C-H: ON=Cc1ccc([CH]c2ccnc(NO)c2)cc1 + [H] | 346
O-H: [O]N=Cc1ccc(Cc2ccnc(NO)c2)cc1 + [H] | 347
C-N: ON=Cc1ccc(Cc2c[c]ncc2)cc1 + [NH]O | 355
C-C: [CH2]c1ccc(C=NO)cc1 + ONc1c[c]ccn1 | 374
C-C: ON=Cc1cc[c]cc1 + [CH2]c1ccnc(NO)c1 | 386
C-H: ON=Cc1ccc(Cc2c[c]nc(NO)c2)cc1 + [H] | 452
C-C: [CH]=NO + ONc1cc(Cc2cc[c]cc2)ccn1 | 471
C-H: ON=Cc1c[c]c(Cc2ccnc(NO)c2)cc1 + [H] | 472
C-H: ON=Cc1[c]cc(Cc2ccnc(NO)c2)cc1 + [H] | 473
C-H: ON=Cc1ccc(Cc2[c]c(NO)ncc2)cc1 + [H] | 478
C-H: ON=Cc1ccc(Cc2[c]cnc(NO)c2)cc1 + [H] | 478

C#CCNC(=O)c1cccc(C(N)=O)c1:

C-N: C#C[CH2] + [NH]C(=O)c1cccc(C(N)=O)c1 | 342
C-H: C#C[CH]NC(=O)c1cccc(C(N)=O)c1 + [H] | 344
C-N: C#CC[NH] + NC(=O)c1cccc([C]=O)c1 | 406
C-N: C#CCNC(=O)c1cccc([C]=O)c1 + [NH2] | 413
C-C: C#CCNC(=O)c1c[c]ccc1 + N[C]=O | 423
C-C: C#CCN[C]=O + NC(=O)c1c[c]ccc1 | 428
N-H: C#CC[N]C(=O)c1cccc(C(N)=O)c1 + [H] | 449
C-H: C#CCNC(=O)c1[c]c(C(N)=O)ccc1 + [H] | 462
N-H: C#CCNC(=O)c1cccc(C([NH])=O)c1 + [H] | 464
C-H: C#CCNC(=O)c1cc[c]c(C(N)=O)c1 + [H] | 465
C-H: C#CCNC(=O)c1[c]ccc(C(N)=O)c1 + [H] | 465
C-H: C#CCNC(=O)c1c[c]cc(C(N)=O)c1 + [H] | 473
C-C: [C]#C + [CH2]NC(=O)c1cccc(C(N)=O)c1 | 484
C-H: [C]#CCNC(=O)c1cccc(C(N)=O)c1 + [H] | 560

N#CC1SSCC1F:

C-H: N#C[C]1SSCC1F + [H] | 348
C-H: N#CC1SS[CH]C1F + [H] | 381
C-H: N#CC1SSC[C]1F + [H] | 415
C-C: [C]#N + FC1[CH]SSC1 | 441
C-F: N#CC1[CH]CSS1 + [F] | 463